# Electron affinities of radicals (computed, gas phase, 298.15 K, ±0.4 kcal/mol)

| radical | anion | electron affinity (kcal/mol) |
| --- | --- | --- |
| [C]#CCOC=C | [C-]#CCOC=C | 76.2 |